Calculated conformers (gas phase, atoms numbered as in the SMILES, hydrogens last, machine-learned potential, ±0.1 kcal/mol)

N#Cc1cc(NC(=O)CNO)ccc1/C(=C\OC(F)(F)F)CCO

conformer  shape                                                                                                                         relative energy (kcal/mol)
1          C4-C5-N6-C7 0°; C5-N6-C7-O8 1°; N6-C7-C9-N10 -23°; C7-C9-N10-O11 170°; C9-N10-O11-H30 -126°; hydrogen bond O24-H···N1 2.26 Å  0.00
2          C4-C5-N6-C7 -179°; C5-N6-C7-O8 1°; N6-C7-C9-N10 22°; C7-C9-N10-O11 83°; C9-N10-O11-H30 -129°                                  0.22
3          C4-C5-N6-C7 4°; C5-N6-C7-O8 1°; N6-C7-C9-N10 22°; C7-C9-N10-O11 83°; C9-N10-O11-H30 -125°                                     0.87
4          C4-C5-N6-C7 -174°; C5-N6-C7-O8 0°; N6-C7-C9-N10 23°; C7-C9-N10-O11 83°; C9-N10-O11-H30 -127°                                  0.87
5          C4-C5-N6-C7 2°; C5-N6-C7-O8 0°; N6-C7-C9-N10 -23°; C7-C9-N10-O11 171°; C9-N10-O11-H30 -126°                                   2.23

CN(CC(F)(F)F)C(=O)C[S@@](C)=O

conformer  shape                                                                                           relative energy (kcal/mol)
1          C1-N2-C3-C4 83°; N2-C3-C4-F5 -59°; C1-N2-C8-O9 2°; N2-C8-C10-S11 -83°; C8-C10-S11-C12 -50°      0.00
2          C1-N2-C3-C4 -89°; N2-C3-C4-F5 -57°; C1-N2-C8-O9 -171°; N2-C8-C10-S11 -87°; C8-C10-S11-C12 -59°  1.19
3          C1-N2-C3-C4 81°; N2-C3-C4-F5 176°; C1-N2-C8-O9 -179°; N2-C8-C10-S11 -81°; C8-C10-S11-C12 -47°   1.20
4          C1-N2-C3-C4 -82°; N2-C3-C4-F5 -61°; C1-N2-C8-O9 -1°; N2-C8-C10-S11 84°; C8-C10-S11-C12 171°     1.53
5          C1-N2-C3-C4 77°; N2-C3-C4-F5 178°; C1-N2-C8-O9 178°; N2-C8-C10-S11 92°; C8-C10-S11-C12 172°     2.22